Calculated geometry and vibrations (gas phase, Å, at the energy minimum)

NC(=O)[C@@H]1C[C@H](C2CC2)CO1, C8H13NO2:

24
NC(=O)[C@@H]1C[C@H](C2CC2)CO1
H -2.110 1.904 -0.127
H -1.102 -1.660 -1.953
C -1.731 0.732 1.494
H 2.621 -0.206 -1.882
C 2.379 0.549 -1.149
H 2.878 0.949 0.985
O -1.571 0.620 2.695
H -2.043 2.739 1.410
O -1.839 -0.119 -0.784
H 1.011 -1.741 -0.831
H -2.618 -1.071 0.874
N -1.935 1.907 0.861
C -1.734 -0.496 0.591
C 0.350 -0.933 -0.511
H 2.890 -0.814 0.532
H 0.608 1.191 -0.003
H -0.494 -0.030 -2.323
C -0.459 -1.335 0.725
C 2.541 0.183 0.304
C 1.171 0.312 -0.290
H 0.052 -1.136 1.664
H 2.611 1.561 -1.445
H -0.711 -2.394 0.684
C -0.766 -0.713 -1.521

Frequencies (harmonic, cm-1): 33, 71, 74, 110, 186, 247, 295, 303, 340, 344, 448, 485, 504, 631, 692, 720, 753, 777, 827, 836, 848, 922, 932, 950, 966, 996, 1026, 1038, 1050, 1076, 1092, 1104, 1129, 1144, 1160, 1202, 1217, 1230, 1240, 1276, 1309, 1322, 1332, 1344, 1388, 1405, 1448, 1475, 1501, 1520, 1527, 1598, 1768, 3020, 3052, 3059, 3078, 3107, 3138, 3140, 3145, 3159, 3227, 3240, 3600, 3745
Zero-point energy: 130.0 kcal/mol
Entropy at 298.15 K (vibrations below 60 cm^-1 counted as 60): 427.0 J/(mol K)
Rotational constants (GHz): 1.657, 0.844, 0.734

O=C(O)[C@@H](O)/C=C\S, C4H6O3S:

14
O=C(O)[C@@H](O)/C=C\S
C -1.050 0.150 -1.491
O -0.078 1.333 1.472
O 1.410 -1.704 0.335
H 1.454 -1.873 1.284
C 0.437 0.102 1.544
H -0.739 1.787 -3.096
O 0.659 -0.479 2.576
C 0.725 -0.489 0.177
H -0.237 1.629 2.378
H 1.350 0.234 -0.358
H -1.057 -1.633 -0.397
C -0.546 -0.699 -0.593
S -0.368 1.736 -1.813
H -1.961 -0.093 -2.018

Frequencies (harmonic, cm-1): 49, 56, 149, 187, 250, 302, 351, 379, 441, 503, 547, 577, 673, 706, 733, 783, 916, 957, 981, 1074, 1130, 1184, 1220, 1273, 1322, 1360, 1386, 1458, 1659, 1808, 2707, 3020, 3180, 3201, 3748, 3773
Zero-point energy: 63.0 kcal/mol
Entropy at 298.15 K (vibrations below 60 cm^-1 counted as 60): 390.1 J/(mol K)
Rotational constants (GHz): 2.894, 1.114, 0.901

C[C@@H](C=O)C[SiH3], C4H10OSi:

16
C[C@@H](C=O)C[SiH3]
H -1.987 0.279 0.569
C 0.699 0.697 -0.030
O -1.926 0.453 -2.255
C -0.773 0.261 -1.959
C -1.464 -0.631 0.277
H 2.690 0.995 1.844
H 0.037 0.519 -2.668
H 2.157 -1.265 1.209
H 0.179 1.628 0.214
C -0.300 -0.301 -0.641
H -2.182 -1.274 -0.226
H 0.250 -1.217 -0.890
H -1.120 -1.133 1.180
H 1.463 0.956 -0.770
H 0.684 -0.038 2.652
Si 1.593 0.071 1.495

Frequencies (harmonic, cm-1): 57, 80, 142, 186, 212, 283, 320, 380, 522, 586, 680, 754, 826, 832, 929, 947, 963, 968, 975, 1051, 1096, 1153, 1210, 1246, 1325, 1366, 1411, 1430, 1454, 1497, 1504, 1781, 2244, 2255, 2258, 2904, 3002, 3018, 3049, 3068, 3124, 3136
Zero-point energy: 80.4 kcal/mol
Entropy at 298.15 K (vibrations below 60 cm^-1 counted as 60): 375.8 J/(mol K)
Rotational constants (GHz): 6.849, 1.348, 1.199

CO[SiH2]OC, C2H8O2Si:

13
CO[SiH2]OC
H -1.471 -1.797 -0.231
Si -0.894 -0.624 0.443
H 1.643 0.806 0.965
H -1.310 0.058 -2.414
C -0.720 0.765 -1.828
O 0.674 -1.008 0.665
H 2.529 -0.657 1.428
O -1.092 0.718 -0.459
H -1.538 -0.306 1.727
H -0.909 1.770 -2.194
H 0.338 0.533 -1.958
C 1.552 -0.184 1.415
H 1.199 -0.073 2.441

Frequencies (harmonic, cm-1): 53, 62, 66, 124, 191, 239, 382, 704, 746, 795, 816, 948, 971, 1136, 1136, 1191, 1192, 1221, 1222, 1490, 1491, 1512, 1515, 1517, 1517, 2274, 2276, 3024, 3024, 3091, 3092, 3133, 3133
Zero-point energy: 64.7 kcal/mol
Entropy at 298.15 K (vibrations below 60 cm^-1 counted as 60): 365.7 J/(mol K)
Rotational constants (GHz): 7.025, 2.563, 2.177

C=Cc1ccc(C2CC2)nc1, C10H11N:

22
C=Cc1ccc(C2CC2)nc1
H -0.663 0.283 2.705
H 2.008 -3.005 -2.334
C 1.829 -1.374 -0.836
C -0.490 0.254 1.638
H -2.570 1.249 3.228
H 3.627 -1.083 -2.106
H -1.543 1.509 -1.301
H 2.402 -1.942 -0.116
C -2.397 1.854 1.204
C -2.931 1.881 2.428
C -0.965 0.931 -0.587
C 1.612 -2.012 -2.187
N 0.011 0.183 -1.100
H -2.817 2.496 0.438
C -1.281 1.009 0.769
C 0.753 -0.543 -0.257
C 0.530 -0.524 1.123
H 1.159 -1.113 1.776
C 2.570 -0.875 -2.053
H 2.250 0.082 -2.434
H 0.664 -1.799 -2.656
H -3.757 2.538 2.656

Frequencies (harmonic, cm-1): 41, 70, 113, 153, 229, 240, 362, 372, 412, 446, 527, 574, 646, 677, 708, 784, 795, 832, 833, 848, 922, 925, 931, 954, 986, 1017, 1042, 1051, 1055, 1083, 1088, 1129, 1157, 1206, 1212, 1236, 1243, 1285, 1325, 1338, 1390, 1436, 1459, 1465, 1503, 1532, 1607, 1645, 1682, 3149, 3150, 3151, 3153, 3158, 3179, 3183, 3199, 3241, 3246, 3253
Zero-point energy: 115.3 kcal/mol
Entropy at 298.15 K (vibrations below 60 cm^-1 counted as 60): 407.7 J/(mol K)
Rotational constants (GHz): 4.000, 0.571, 0.520

CN(C)c1ccccc1CC[C@@]12CCCO[C@@H]1CCCO2, C18H27NO2:

48
CN(C)c1ccccc1CC[C@@]12CCCO[C@@H]1CCCO2
N 0.765 -0.029 2.817
H -1.537 0.503 -4.442
H 3.324 0.220 3.657
C -0.471 1.705 -3.017
C 1.822 -1.115 0.913
H -0.875 -0.777 3.874
H -0.501 -1.637 -3.868
H -3.633 2.203 -0.642
H 2.872 -2.074 -0.679
H 0.195 0.617 -4.767
C 0.492 -1.213 0.218
C -0.552 0.524 -3.977
C -1.424 1.490 -1.852
H -2.268 -1.215 0.114
C -3.712 0.060 -0.861
C 1.952 -0.472 2.157
H 0.945 0.424 -1.083
C 4.358 -0.736 2.046
H 0.698 -0.830 -2.853
C 0.129 0.130 -0.421
C -3.751 1.457 -1.441
H -2.242 0.461 0.660
O -2.725 1.625 -2.401
H 1.488 0.915 4.597
C 0.113 -1.106 3.553
C 3.220 -0.283 2.706
C -1.204 0.120 -1.178
H 0.691 -1.398 4.440
C 4.235 -1.396 0.833
H 5.112 -1.759 0.315
H -1.278 2.265 -1.086
H -3.879 -0.661 -1.661
H -0.746 2.634 -3.515
H 0.539 -1.980 -0.556
H 5.333 -0.578 2.487
C -0.333 -0.775 -3.224
H -4.508 -0.060 -0.123
C -2.354 -0.181 -0.219
H 0.075 0.887 0.364
C 0.935 1.131 3.672
H -0.051 1.498 3.957
C 2.972 -1.578 0.279
H 0.547 1.822 -2.644
H 1.457 1.917 3.130
H -4.686 1.657 -1.961
H 0.001 -1.982 2.919
O -1.251 -0.924 -2.152
H -0.291 -1.506 0.913

Frequencies (harmonic, cm-1): 15, 25, 54, 73, 77, 118, 133, 136, 159, 196, 203, 226, 269, 284, 298, 308, 314, 344, 351, 358, 380, 393, 415, 433, 482, 489, 501, 510, 536, 557, 578, 592, 615, 686, 733, 756, 757, 777, 790, 836, 854, 858, 864, 884, 895, 919, 932, 954, 957, 972, 985, 993, 1006, 1031, 1044, 1062, 1066, 1073, 1080, 1102, 1118, 1121, 1136, 1140, 1154, 1158, 1175, 1179, 1187, 1191, 1219, 1222, 1228, 1234, 1254, 1257, 1284, 1306, 1306, 1315, 1321, 1327, 1339, 1353, 1360, 1375, 1377, 1387, 1393, 1395, 1399, 1412, 1418, 1442, 1467, 1476, 1482, 1483, 1486, 1486, 1490, 1494, 1499, 1501, 1509, 1512, 1522, 1528, 1534, 1626, 1647, 2960, 2963, 2965, 2966, 2987, 3026, 3046, 3047, 3049, 3056, 3065, 3074, 3076, 3089, 3094, 3096, 3099, 3100, 3107, 3111, 3127, 3128, 3138, 3166, 3182, 3198, 3207
Zero-point energy: 268.2 kcal/mol
Entropy at 298.15 K (vibrations below 60 cm^-1 counted as 60): 590.2 J/(mol K)
Rotational constants (GHz): 0.536, 0.188, 0.159